**Conformers (calculated, gas phase, atoms numbered as in the SMILES, hydrogens last, machine-learned potential, ±0.004 eV)**

C1CO[C@@H]2CCCOC[C@H]2C1:

conformer,shape,relative energy (eV)
1,C5 on C4 equatorial; C9 on C10 equatorial,0.000
2,C5 on C4 equatorial; C9 on C10 equatorial,0.078
3,C5 on C4 equatorial; C9 on C10 equatorial,0.100
4,differs in other angles,0.188
5,differs in other angles,0.212

C1CO[C@@H]2CCNC[C@H]2CSC1:

conformer,shape,relative energy (eV)
1,O3 on C4 equatorial; C10 on C9 equatorial,0.000
2,O3 on C4 equatorial; C10 on C9 equatorial,0.016
3,O3 on C4 equatorial; C10 on C9 equatorial,0.102
4,differs in other angles,0.229
5,differs in other angles,0.332

C1CO[C@@H]2CCNCC[C@@H]2C1:

conformer,shape,relative energy (eV)
1,C5 on C4 equatorial; C9 on C10 axial,0.000
2,C5 on C4 equatorial; C9 on C10 axial,0.033
3,C5 on C4 axial; C9 on C10 equatorial,0.044
4,C5 on C4 axial; C9 on C10 equatorial,0.118
5,differs in other angles,0.205

C1CO[C@@H]2CCNCC[C@H]2C1:

conformer,shape,relative energy (eV)
1,C5 on C4 equatorial; C9 on C10 equatorial,0.000
2,C5 on C4 equatorial; C9 on C10 equatorial,0.155
3,C5 on C4 equatorial; C9 on C10 equatorial,0.175
4,differs in other angles,0.191
5,differs in other angles,0.225

C1CO[C@@H]2CCO[C@@H]2C1:

conformer,shape,relative energy (eV)
1,C5 on C4 equatorial; O7 on C8 axial,0.000
2,differs in other angles,0.133
3,differs in other angles,0.147
4,differs in other angles,0.164

C1CO[C@@H]2CCO[C@H]2C1:

conformer,shape,relative energy (eV)
1,C5 on C4 equatorial; O7 on C8 equatorial,0.000
2,differs in other angles,0.248